Calculated bond lengths and angles (gas phase, atoms numbered as in the SMILES, hydrogens last):

O=C(C1CCCCC1)[C@H]1CCO[C@H]2CCCCC[C@]23CCCC[C@H]13

| bond | length (Å) |
| --- | --- |
| O1=C2 | 1.214 |
| C2-C3 | 1.520 |
| C3-C4 | 1.535 |
| C4-C5 | 1.525 |
| C5-C6 | 1.524 |
| C6-C7 | 1.524 |
| C7-C8 | 1.526 |
| C2-C9 | 1.529 |
| C9-C10 | 1.549 |
| C10-C11 | 1.516 |
| C11-O12 | 1.424 |
| O12-C13 | 1.420 |
| C13-C14 | 1.532 |
| C14-C15 | 1.529 |
| C15-C16 | 1.527 |
| C16-C17 | 1.530 |
| C17-C18 | 1.533 |
| C18-C19 | 1.548 |
| C19-C20 | 1.536 |
| C20-C21 | 1.524 |
| C21-C22 | 1.524 |
| C22-C23 | 1.527 |
| C23-C24 | 1.543 |
| C8-C3 | 1.532 |
| C24-C9 | 1.545 |
| C19-C13 | 1.545 |
| C24-C19 | 1.560 |

| angle | value (degrees) |
| --- | --- |
| O1-C2-C3 | 120.1 |
| O1-C2-C9 | 120.6 |
| C3-C2-C9 | 119.3 |
| C2-C3-C4 | 109.6 |
| C2-C3-C8 | 114.6 |
| C4-C3-C8 | 110.4 |
| C3-C4-C5 | 111.1 |
| C4-C5-C6 | 111.1 |
| C5-C6-C7 | 110.7 |
| C6-C7-C8 | 111.3 |
| C7-C8-C3 | 111.0 |
| C2-C9-C10 | 104.5 |
| C2-C9-C24 | 109.2 |
| C10-C9-C24 | 116.4 |

O=C(C1CCCCC1)[C@H]1CCO[C@H]2CCCCC[C@@]23CCCC[C@@H]13

| bond | length (Å) |
| --- | --- |
| O1=C2 | 1.214 |
| C2-C3 | 1.520 |
| C3-C4 | 1.530 |
| C4-C5 | 1.528 |
| C5-C6 | 1.524 |
| C6-C7 | 1.525 |
| C7-C8 | 1.525 |
| C2-C9 | 1.521 |
| C9-C10 | 1.526 |
| C10-C11 | 1.522 |
| C11-O12 | 1.417 |
| O12-C13 | 1.427 |
| C13-C14 | 1.527 |
| C14-C15 | 1.528 |
| C15-C16 | 1.527 |
| C16-C17 | 1.528 |
| C17-C18 | 1.534 |
| C18-C19 | 1.554 |
| C19-C20 | 1.543 |
| C20-C21 | 1.521 |
| C21-C22 | 1.520 |
| C22-C23 | 1.520 |
| C23-C24 | 1.536 |
| C8-C3 | 1.540 |
| C24-C9 | 1.559 |
| C19-C13 | 1.554 |
| C24-C19 | 1.559 |

| angle | value (degrees) |
| --- | --- |
| O1-C2-C3 | 122.4 |
| O1-C2-C9 | 121.0 |
| C3-C2-C9 | 116.6 |
| C2-C3-C4 | 113.1 |
| C2-C3-C8 | 110.1 |
| C4-C3-C8 | 110.8 |
| C3-C4-C5 | 113.6 |
| C4-C5-C6 | 111.6 |
| C5-C6-C7 | 110.7 |
| C6-C7-C8 | 110.6 |
| C7-C8-C3 | 112.0 |
| C2-C9-C10 | 110.1 |
| C2-C9-C24 | 107.0 |
| C10-C9-C24 | 114.5 |

CN1CCC[C@](Br)(NC(=O)c2ccnc3c2NCC3)C1

| bond | length (Å) |
| --- | --- |
| C1-N2 | 1.450 |
| N2-C3 | 1.452 |
| C3-C4 | 1.519 |
| C4-C5 | 1.520 |
| C5-C6 | 1.524 |
| C6-Br7 | 1.992 |
| C6-N8 | 1.431 |
| N8-C9 | 1.373 |
| C9=O10 | 1.222 |
| C9-C11 | 1.482 |
| C11:C12 | 1.408 |
| C12:C13 | 1.380 |
| C13:N14 | 1.354 |
| N14:C15 | 1.311 |
| C15:C16 | 1.413 |
| C16-N17 | 1.367 |
| N17-C18 | 1.468 |
| C18-C19 | 1.538 |
| C6-C20 | 1.525 |
| C20-N2 | 1.447 |
| C16:C11 | 1.390 |
| C19-C15 | 1.506 |

| angle | value (degrees) |
| --- | --- |
| C1-N2-C3 | 111.2 |
| C1-N2-C20 | 110.1 |
| C3-N2-C20 | 111.6 |
| N2-C3-C4 | 110.1 |
| C3-C4-C5 | 110.2 |
| C4-C5-C6 | 112.2 |
| C5-C6-Br7 | 107.9 |
| C5-C6-N8 | 108.0 |
| C5-C6-C20 | 110.5 |
| Br7-C6-N8 | 109.3 |
| Br7-C6-C20 | 108.7 |
| N8-C6-C20 | 112.3 |
| C6-N8-C9 | 124.7 |
| N8-C9-O10 | 122.9 |

C[Si](C)(C)[C@H](O)C(=O)CBr

| bond | length (Å) |
| --- | --- |
| C1-Si2 | 1.859 |
| Si2-C3 | 1.871 |
| Si2-C4 | 1.860 |
| Si2-C5 | 1.921 |
| C5-O6 | 1.420 |
| C5-C7 | 1.490 |
| C7=O8 | 1.216 |
| C7-C9 | 1.509 |
| C9-Br10 | 1.944 |

| angle | value (degrees) |
| --- | --- |
| C1-Si2-C3 | 110.1 |
| C1-Si2-C4 | 111.9 |
| C1-Si2-C5 | 105.2 |
| C3-Si2-C4 | 110.5 |
| C3-Si2-C5 | 112.0 |
| C4-Si2-C5 | 107.1 |
| Si2-C5-O6 | 104.9 |
| Si2-C5-C7 | 113.5 |
| O6-C5-C7 | 110.3 |
| C5-C7-O8 | 120.7 |
| C5-C7-C9 | 118.6 |
| O8-C7-C9 | 120.7 |
| C7-C9-Br10 | 107.9 |

CS[C@H]1C=C1c1ccc(F)cc1

| bond | length (Å) |
| --- | --- |
| C1-S2 | 1.803 |
| S2-C3 | 1.794 |
| C3-C4 | 1.501 |
| C4=C5 | 1.300 |
| C5-C6 | 1.441 |
| C6:C7 | 1.399 |
| C7:C8 | 1.386 |
| C8:C9 | 1.386 |
| C9-F10 | 1.341 |
| C9:C11 | 1.382 |
| C11:C12 | 1.389 |
| C5-C3 | 1.493 |
| C12:C6 | 1.396 |

| angle | value (degrees) |
| --- | --- |
| C1-S2-C3 | 98.5 |
| S2-C3-C4 | 121.4 |
| S2-C3-C5 | 119.5 |
| C4-C3-C5 | 51.5 |
| C3-C4-C5 | 63.9 |
| C4-C5-C6 | 152.9 |
| C4-C5-C3 | 64.6 |
| C6-C5-C3 | 142.5 |
| C5-C6-C7 | 120.9 |
| C5-C6-C12 | 119.6 |
| C7-C6-C12 | 119.5 |
| C6-C7-C8 | 120.5 |
| C7-C8-C9 | 118.4 |
| C8-C9-F10 | 118.6 |

C=C/C=C(/CN)C(=O)c1ccc(F)cc1

| bond | length (Å) |
| --- | --- |
| C1=C2 | 1.339 |
| C2-C3 | 1.453 |
| C3=C4 | 1.346 |
| C4-C5 | 1.514 |
| C5-N6 | 1.460 |
| C4-C7 | 1.495 |
| C7=O8 | 1.221 |
| C7-C9 | 1.491 |
| C9:C10 | 1.395 |
| C10:C11 | 1.389 |
| C11:C12 | 1.383 |
| C12-F13 | 1.339 |
| C12:C14 | 1.386 |
| C14:C15 | 1.385 |
| C15:C9 | 1.398 |

| angle | value (degrees) |
| --- | --- |
| C1-C2-C3 | 122.3 |
| C2-C3-C4 | 127.0 |
| C3-C4-C5 | 121.2 |
| C3-C4-C7 | 123.7 |
| C5-C4-C7 | 114.8 |
| C4-C5-N6 | 114.8 |
| C4-C7-O8 | 119.5 |
| C4-C7-C9 | 120.2 |
| O8-C7-C9 | 120.2 |
| C7-C9-C10 | 122.3 |
| C7-C9-C15 | 118.2 |
| C10-C9-C15 | 119.5 |
| C9-C10-C11 | 120.5 |
| C10-C11-C12 | 118.3 |